Calculated conformers of O=C(CC(F)F)SCCCl (isolated molecules, atoms numbered as in the SMILES, hydrogens last, machine-learned potential, ±0.1 kcal/mol)

conformer: shape, relative energy (kcal/mol)
1: O1-C2-C3-C4 -46°; C2-C3-C4-F5 175°; O1-C2-S7-C8 -1°; C2-S7-C8-C9 80°; S7-C8-C9-Cl10 179°, 0.00
2: O1-C2-C3-C4 47°; C2-C3-C4-F5 69°; O1-C2-S7-C8 2°; C2-S7-C8-C9 80°; S7-C8-C9-Cl10 178°, 0.16
3: O1-C2-C3-C4 46°; C2-C3-C4-F5 68°; O1-C2-S7-C8 0°; C2-S7-C8-C9 79°; S7-C8-C9-Cl10 66°, 0.48
4: O1-C2-C3-C4 43°; C2-C3-C4-F5 68°; O1-C2-S7-C8 2°; C2-S7-C8-C9 -81°; S7-C8-C9-Cl10 -66°, 0.53
5: O1-C2-C3-C4 -106°; C2-C3-C4-F5 61°; O1-C2-S7-C8 4°; C2-S7-C8-C9 -81°; S7-C8-C9-Cl10 -178°, 1.52